Computed vibrations of CC(=O)[C@H]1C[N@]1[S@](C)=O, C5H9NO2S (isolated molecules, harmonic):

Harmonic vibrations (cm^-1): 53, 75, 121, 129, 159, 207, 227, 280, 331, 376, 466, 513, 531, 566, 664, 711, 768, 894, 933, 950, 955, 973, 1025, 1065, 1101, 1132, 1146, 1164, 1229, 1276, 1333, 1391, 1405, 1456, 1465, 1466, 1476, 1493, 1772, 3051, 3054, 3124, 3126, 3159, 3166, 3169, 3169, 3228
Zero-point energy: 88.0 kcal/mol
Entropy at 298.15 K (vibrations below 60 cm^-1 counted as 60): 417.8 J/(mol K)
Rotational constants (GHz): 3.186, 0.790, 0.721